Tautomeric equilibria (calculated, isolated molecules, 298.15 K, from a machine-learned potential, ±1.7 kJ/mol):

| tautomer A | tautomer B | ΔH (A to B) (kJ/mol) | ΔG (A to B) (kJ/mol) |
| --- | --- | --- | --- |
| O=C(CF)NC=[N+]([O-])O | O=C(CF)NC[N+](=O)[O-] | -43 | -43 |
| [O-][N+](O)=CNC(O)=CF | O=C(CF)NC[N+](=O)[O-] | -156 | -153 |
| [O-][N+](O)=CN=C(O)CF | O=C(CF)NC[N+](=O)[O-] | -87 | -91 |
| O=[N+]([O-])CN=C(O)CF | O=C(CF)NC[N+](=O)[O-] | -66 | -67 |